## Electron affinities of radicals (calculated, gas phase, 298.15 K, from a machine-learned potential, ±0.6 kcal/mol)

| radical | anion | electron affinity (kcal/mol) |
| --- | --- | --- |
| [CH2]C(=O)Oc1cc(C(C)=O)cc(C(F)(F)F)c1 | [CH2-]C(=O)Oc1cc(C(C)=O)cc(C(F)(F)F)c1 | 62.1 |
| [CH2]C(=O)c1cc(OC(C)=O)cc(C(F)(F)F)c1 | [CH2-]C(=O)c1cc(OC(C)=O)cc(C(F)(F)F)c1 | 58.0 |
| [C]#CCCOC(=N)CC(C)C | [C-]#CCCOC(=N)CC(C)C | 70.8 |